## Reaction energies (calculated, isolated molecules, 298.15 K, ±0.7 kcal/mol)

reaction                                                         type                                  reaction enthalpy (kcal/mol)  Gibbs energy of reaction (kcal/mol)
C#Cc1cccc(OC(C)=O)c1C1CC1 + [H][H] -> C=Cc1cccc(OC(C)=O)c1C1CC1  hydrogenation of the C#C bond to C=C  -40.2                         -31.1
[N-]=[N+]=NC(=O)CS + C -> CC(=O)N=[N+]=[N-] + CS                 exchange of groups with methane       0.8                           -1.6